Distorted molecules: calculated positions (Å), displacements from the relaxed shape (Å), forces (eV/Å, ±0.009) and work on the way back, half of force times distance (eV); atoms in the order of the SMILES, hydrogens last

**COC(=O)[C@@H]1C=CCC[C@H]1CC(=O)O**

atom x y z dx dy dz Fx Fy Fz work
C1 1.148 2.913 2.552 -0.062 0.069 -0.084 13.273 -13.291 7.015 1.165
O2 1.437 1.732 1.555 0.082 -0.190 0.004 4.843 4.769 1.874 0.251
C3 0.411 1.353 1.054 0.196 0.028 -0.117 -12.319 -2.560 2.760 1.405
O4 -0.765 1.540 1.833 0.082 0.009 0.129 4.886 -0.764 -4.713 0.107
C5 0.415 0.404 -0.142 -0.040 0.015 -0.146 2.707 -4.142 6.798 0.581
C6 0.904 1.005 -1.234 0.012 -0.192 -0.039 6.615 7.947 1.459 0.752
C7 0.433 0.982 -2.365 0.009 -0.014 0.062 -4.196 -2.975 -4.891 0.150
C8 -0.618 -0.023 -2.734 -0.062 0.064 0.037 7.961 -2.839 -3.656 0.405
C9 -0.736 -1.126 -1.821 -0.095 -0.004 -0.163 3.746 -3.001 4.239 0.517
C10 -0.703 -0.514 -0.395 0.086 -0.067 -0.098 -5.618 2.491 1.099 0.379
C11 -1.029 -1.495 0.855 0.098 -0.037 0.052 -1.420 2.539 -7.785 0.319
C12 -0.298 -2.613 0.728 -0.153 -0.020 -0.174 12.223 -3.725 5.734 1.397
O13 1.081 -2.438 1.082 0.027 0.051 0.117 -6.320 -1.101 -2.853 0.280
O14 -0.737 -3.847 0.906 0.020 -0.052 -0.022 -2.598 1.147 -1.323 0.041
H15 2.440 3.156 2.885 0.238 -0.088 0.074 -4.090 -0.125 -1.456 0.535
H16 0.643 3.593 2.322 0.127 -0.043 -0.046 -7.659 9.908 -4.382 0.599
H17 0.863 2.334 3.491 0.022 0.004 -0.029 -0.206 1.244 -1.462 -0.021
H18 1.227 -0.348 0.316 -0.051 -0.083 0.013 -0.858 1.156 -0.882 0.032
H19 1.566 2.072 -1.234 -0.056 0.098 -0.222 -0.990 -3.167 1.221 0.263
H20 0.741 1.631 -3.076 -0.032 -0.004 0.153 0.743 1.723 -2.294 0.191
H21 -1.351 0.498 -3.004 0.190 0.143 -0.054 -6.911 3.626 -1.691 0.352
H22 -0.152 -0.328 -3.805 0.108 0.234 -0.097 -1.315 -0.130 2.013 0.184
H23 0.416 -1.732 -1.669 0.150 -0.001 -0.010 -3.194 1.132 -1.384 0.233
H24 -1.556 -1.872 -1.857 -0.072 -0.077 -0.027 0.561 0.596 -0.492 0.037
H25 -1.644 0.302 -0.438 -0.009 0.058 -0.093 1.716 -2.136 0.469 0.091
H26 -1.143 -0.991 1.664 0.005 -0.035 -0.108 1.043 3.142 5.630 0.356
H27 -1.995 -1.724 0.734 0.122 0.148 0.106 -4.052 -1.130 -1.120 0.390
H28 -0.040 -4.467 1.024 0.014 -0.016 0.006 1.431 -0.332 0.074 -0.013

Sum of the work: 10.977 eV. Energy above the relaxed shape: 11.420 eV

**OCC[C@@H](Br)CCF**

atom x y z dx dy dz Fx Fy Fz work
O1 1.176 0.624 -2.609 0.020 0.074 -0.086 -2.378 -6.306 7.779 0.592
C2 -0.186 0.739 -2.088 0.000 0.000 0.000 0.688 0.525 -0.899 0.000
C3 -0.377 -0.079 -0.831 0.000 0.000 0.000 0.530 -0.074 -0.182 0.000
C4 0.561 0.320 0.293 0.000 0.000 0.000 0.024 0.010 0.018 0.000
Br5 0.117 2.133 0.924 0.000 0.000 0.000 -0.004 -0.009 -0.008 0.000
C6 0.583 -0.629 1.480 0.000 0.000 0.000 0.041 -0.009 0.023 0.000
C7 -0.735 -0.861 2.176 0.000 0.000 0.000 -0.015 -0.004 0.018 0.000
F8 -1.577 -1.632 1.377 0.000 0.000 0.000 0.002 0.014 -0.005 0.000
H9 1.330 1.157 -3.244 0.000 0.000 0.000 1.218 5.867 -6.733 0.000
H10 -0.381 1.794 -1.884 0.000 0.000 0.000 -0.089 -0.036 0.039 0.000
H11 -0.890 0.397 -2.850 0.000 0.000 0.000 0.030 -0.001 0.041 0.000
H12 -0.172 -1.127 -1.064 0.000 0.000 0.000 -0.014 -0.030 0.028 0.000
H13 -1.415 -0.020 -0.505 0.000 0.000 0.000 0.001 0.052 -0.082 0.000
H14 1.568 0.436 -0.098 0.000 0.000 0.000 -0.010 -0.003 -0.012 0.000
H15 0.963 -1.593 1.130 0.000 0.000 0.000 -0.004 0.009 0.000 0.000
H16 1.292 -0.252 2.219 0.000 0.000 0.000 -0.021 -0.010 -0.017 0.000
H17 -1.249 0.076 2.386 0.000 0.000 0.000 -0.003 -0.007 0.001 0.000
H18 -0.587 -1.409 3.105 0.000 0.000 0.000 0.006 0.009 -0.012 0.000

Sum of the work: 0.592 eV. Energy above the relaxed shape: 0.521 eV

**CC[C@@H](Cl)Cc1ccc(C)cc1**

atom x y z dx dy dz Fx Fy Fz work
C1 1.656 3.119 -1.340 0.015 0.030 -0.030 0.189 -3.068 3.457 0.096
C2 0.364 2.218 -1.029 -0.034 -0.045 -0.008 2.819 0.962 -0.222 0.069
C3 -0.027 2.296 0.424 0.018 -0.017 -0.004 -0.677 -0.206 0.147 0.005
Cl4 -0.556 3.983 0.878 -0.035 -0.013 0.013 0.129 -0.373 -0.268 0.002
C5 -1.203 1.345 0.719 0.020 -0.048 -0.019 -1.186 2.905 2.327 0.104
C6 -0.884 -0.047 0.599 -0.026 0.011 0.025 2.201 -2.959 -0.123 0.046
C7 0.018 -0.687 1.515 0.065 0.006 0.001 -1.462 -0.872 -0.283 0.050
C8 0.301 -2.084 1.357 -0.024 -0.062 0.002 0.759 3.837 1.724 0.126
C9 -0.100 -2.711 0.250 0.004 0.050 -0.002 0.922 -4.622 -0.341 0.113
C10 0.277 -4.184 0.046 0.009 0.024 -0.054 -0.146 -0.769 3.842 0.114
C11 -0.869 -2.138 -0.670 0.047 -0.012 0.015 -2.275 1.437 -2.866 0.084
C12 -1.245 -0.811 -0.521 0.042 -0.017 0.007 -2.415 1.581 -1.206 0.068
H13 1.433 4.123 -1.167 -0.034 -0.020 -0.063 -0.116 1.568 0.623 0.033
H14 1.952 3.022 -2.316 0.016 0.034 0.037 0.608 -0.416 -2.490 0.048
H15 2.568 2.725 -0.681 0.092 -0.032 0.011 -1.957 1.085 -1.196 0.114
H16 0.647 1.182 -1.295 0.060 -0.032 -0.035 -0.496 0.400 0.198 0.025
H17 -0.419 2.591 -1.657 0.016 0.002 -0.008 -0.666 -0.104 -0.302 0.004
H18 0.800 2.103 1.103 0.008 0.024 0.018 0.111 -0.116 -0.151 0.002
H19 -2.034 1.664 0.100 0.017 0.010 0.024 -0.108 -0.186 -0.404 0.007
H20 -1.588 1.596 1.777 -0.037 0.013 0.017 0.722 -0.464 -1.326 0.028
H21 0.288 -0.151 2.424 -0.004 -0.006 0.039 0.206 -0.178 -0.239 0.005
H22 0.939 -2.578 2.052 -0.015 -0.084 -0.046 0.259 -0.238 0.509 0.004
H23 0.282 -4.448 -0.953 -0.004 0.053 -0.005 0.429 -0.407 -2.034 0.007
H24 1.262 -4.411 0.580 0.014 -0.002 0.051 -1.171 0.282 -1.069 0.036
H25 -0.464 -4.945 0.531 -0.011 -0.095 -0.079 0.964 1.564 -0.610 0.055
H26 -1.254 -2.703 -1.552 0.008 -0.025 -0.002 0.504 0.485 0.838 0.005
H27 -2.020 -0.317 -1.271 -0.103 0.005 0.000 1.852 -1.129 1.467 0.098

Sum of the work: 1.347 eV. Energy above the relaxed shape: 1.366 eV

**O=C(O)C/C=C(/c1cccs1)C1CC1**

atom x y z dx dy dz Fx Fy Fz work
O1 -1.656 2.378 2.318 -0.080 0.032 -0.007 0.708 -2.010 1.899 0.067
C2 -1.320 1.284 2.851 -0.051 0.027 0.116 11.936 11.801 -9.964 0.723
O3 -1.989 0.486 3.273 0.129 0.006 -0.168 -11.989 -10.367 7.596 1.442
C4 0.179 0.579 2.621 0.128 0.009 0.122 -7.785 -5.113 -0.530 0.554
C5 -0.084 -0.521 1.410 0.025 -0.074 0.007 1.669 0.992 -2.049 0.023
C6 0.234 -0.323 -0.030 0.151 -0.136 -0.128 -1.852 2.794 6.998 0.778
C7 -0.212 -1.242 -1.017 -0.065 -0.019 -0.102 1.659 -0.382 3.682 0.238
C8 -0.477 -0.946 -2.263 -0.024 0.105 -0.021 -0.181 -1.200 -5.081 0.007
C9 -0.460 -2.204 -2.980 0.208 0.071 -0.050 -4.985 -3.733 -4.094 0.549
C10 -0.541 -3.448 -2.397 -0.034 -0.086 -0.277 2.665 13.069 4.117 1.177
S11 -0.055 -2.903 -0.476 0.041 0.002 0.047 -0.905 -0.427 -3.028 0.090
C12 0.506 1.140 -0.404 0.039 -0.039 -0.027 -2.585 -0.531 -0.141 0.038
C13 1.760 1.872 -0.065 -0.071 0.140 -0.019 2.745 -8.235 -0.080 0.673
C14 1.406 1.204 -1.576 -0.085 -0.159 -0.117 -6.109 11.726 6.279 1.040
H15 -2.902 0.877 3.405 0.046 -0.092 -0.094 0.741 -0.747 -0.284 -0.065
H16 0.804 1.243 2.371 0.035 -0.093 0.147 4.953 4.812 -1.664 0.259
H17 0.271 0.080 3.562 -0.091 -0.002 0.142 0.896 -0.437 0.291 0.020
H18 -0.444 -1.528 1.713 0.024 -0.103 0.010 0.169 0.895 -0.060 0.044
H19 -0.590 -0.057 -2.952 -0.058 0.020 -0.253 0.300 -0.722 1.889 0.255
H20 -1.163 -2.454 -4.030 -0.237 -0.109 -0.055 2.482 1.618 2.103 0.440
H21 -0.588 -4.355 -2.345 0.007 0.049 0.032 -0.719 -9.891 -0.828 0.258
H22 -0.526 1.762 -0.370 -0.189 -0.142 -0.020 2.539 -1.284 -0.349 0.145
H23 2.687 0.997 0.423 0.178 -0.080 -0.060 -2.953 3.246 -1.048 0.361
H24 1.831 2.864 0.161 -0.069 0.087 -0.054 0.175 2.324 0.172 -0.090
H25 1.346 2.151 -2.027 0.012 -0.009 0.144 -0.365 0.466 -1.864 0.138
H26 1.931 0.564 -1.903 -0.018 0.091 -0.041 6.795 -8.666 -3.963 0.374

Sum of the work: 9.540 eV. Energy above the relaxed shape: 9.989 eV